**Calculated reaction enthalpies from bond strengths (isolated molecules, 298.15 K, bond dissociation enthalpies in kJ/mol, from a machine-learned potential, ±2 kJ/mol)**

CC(CC(F)(F)F)S(C)(=O)=O + ClCl -> CC(Cl)S(C)(=O)=O + FC(F)(F)CCl: ΔH -66.2 kJ/mol
  broken: C-C in CC(CC(F)(F)F)S(C)(=O)=O 380.1, Cl-Cl in ClCl 242.0
  formed: C-Cl in CC(Cl)S(C)(=O)=O 342.8, C-Cl in FC(F)(F)CCl 345.5

CSCC(=O)NCS(C)(=O)=O + C -> CSCC(C)=O + CS(=O)(=O)CN: ΔH 69.7 kJ/mol
  broken: C-N in CSCC(=O)NCS(C)(=O)=O 415.8, C-H in C 438.0
  formed: C-C in CSCC(C)=O 356.8, N-H in CS(=O)(=O)CN 427.3